Bond dissociation enthalpies (calculated, gas phase, 298.15 K, some bonds left out, ±2 kJ/mol)

CC(C)CCCCBr

{"bond": "C-Br", "radicals_formed": "[CH2]CCCC(C)C + bromine atom ([Br])", "bond_dissociation_enthalpy_kj_per_mol": 299.0}
{"bond": "C-C", "radicals_formed": "[CH2]CC(C)C + [CH2]CBr", "bond_dissociation_enthalpy_kj_per_mol": 364.4}
{"bond": "C-C", "radicals_formed": "isopropyl radical (C[CH]C) + [CH2]CCCBr", "bond_dissociation_enthalpy_kj_per_mol": 364.5}
{"bond": "C-C", "radicals_formed": "methyl radical ([CH3]) + C[CH]CCCCBr", "bond_dissociation_enthalpy_kj_per_mol": 368.6}
{"bond": "C-C", "radicals_formed": "[CH2]C(C)C + [CH2]CCBr", "bond_dissociation_enthalpy_kj_per_mol": 372.7}
{"bond": "C-C", "radicals_formed": "[CH2]CCC(C)C + [CH2]Br", "bond_dissociation_enthalpy_kj_per_mol": 376.3}
{"bond": "C-H", "radicals_formed": "CC(C)CC[CH]CBr + hydrogen atom ([H])", "bond_dissociation_enthalpy_kj_per_mol": 400.9}
{"bond": "C-H", "radicals_formed": "C[C](C)CCCCBr + hydrogen atom ([H])", "bond_dissociation_enthalpy_kj_per_mol": 405.0}
{"bond": "C-H", "radicals_formed": "CC(C)CCC[CH]Br + hydrogen atom ([H])", "bond_dissociation_enthalpy_kj_per_mol": 412.7}
{"bond": "C-H", "radicals_formed": "CC(C)[CH]CCCBr + hydrogen atom ([H])", "bond_dissociation_enthalpy_kj_per_mol": 414.3}
{"bond": "C-H", "radicals_formed": "CC(C)C[CH]CCBr + hydrogen atom ([H])", "bond_dissociation_enthalpy_kj_per_mol": 414.7}
{"bond": "C-H", "radicals_formed": "[CH2]C(C)CCCCBr + hydrogen atom ([H])", "bond_dissociation_enthalpy_kj_per_mol": 425.9}

CSCOCO

{"bond": "C-S", "radicals_formed": "C[S] + [CH2]OCO", "bond_dissociation_enthalpy_kj_per_mol": 301.1}
{"bond": "C-S", "radicals_formed": "methyl radical ([CH3]) + OCOC[S]", "bond_dissociation_enthalpy_kj_per_mol": 310.2}
{"bond": "C-O", "radicals_formed": "[CH2]SC + [O]CO", "bond_dissociation_enthalpy_kj_per_mol": 327.6}
{"bond": "C-O", "radicals_formed": "CSC[O] + [CH2]O", "bond_dissociation_enthalpy_kj_per_mol": 370.0}
{"bond": "C-H", "radicals_formed": "CS[CH]OCO + hydrogen atom ([H])", "bond_dissociation_enthalpy_kj_per_mol": 393.3}
{"bond": "C-H", "radicals_formed": "[CH2]SCOCO + hydrogen atom ([H])", "bond_dissociation_enthalpy_kj_per_mol": 396.4}
{"bond": "C-H", "radicals_formed": "CSCO[CH]O + hydrogen atom ([H])", "bond_dissociation_enthalpy_kj_per_mol": 403.5}
{"bond": "C-O", "radicals_formed": "[CH2]OCSC + hydroxyl radical ([OH])", "bond_dissociation_enthalpy_kj_per_mol": 411.5}
{"bond": "O-H", "radicals_formed": "CSCOC[O] + hydrogen atom ([H])", "bond_dissociation_enthalpy_kj_per_mol": 438.0}

CP(C)(=O)CCCCN

{"bond": "C-C", "radicals_formed": "[CH2]CCP(C)(C)=O + [CH2]N", "bond_dissociation_enthalpy_kj_per_mol": 348.6}
{"bond": "C-P", "radicals_formed": "C[P](C)=O + [CH2]CCCN", "bond_dissociation_enthalpy_kj_per_mol": 361.3}
{"bond": "C-P", "radicals_formed": "methyl radical ([CH3]) + C[P](=O)CCCCN", "bond_dissociation_enthalpy_kj_per_mol": 361.8}
{"bond": "C-N", "radicals_formed": "[CH2]CCCP(C)(C)=O + amino radical ([NH2])", "bond_dissociation_enthalpy_kj_per_mol": 363.1}
{"bond": "C-C", "radicals_formed": "[CH2]CP(C)(C)=O + [CH2]CN", "bond_dissociation_enthalpy_kj_per_mol": 375.1}
{"bond": "C-H", "radicals_formed": "CP(C)(=O)CCC[CH]N + hydrogen atom ([H])", "bond_dissociation_enthalpy_kj_per_mol": 378.3}
{"bond": "C-C", "radicals_formed": "[CH2]P(C)(C)=O + [CH2]CCN", "bond_dissociation_enthalpy_kj_per_mol": 378.7}
{"bond": "C-H", "radicals_formed": "CP(C)(=O)C[CH]CCN + hydrogen atom ([H])", "bond_dissociation_enthalpy_kj_per_mol": 397.8}
{"bond": "C-H", "radicals_formed": "CP(C)(=O)[CH]CCCN + hydrogen atom ([H])", "bond_dissociation_enthalpy_kj_per_mol": 403.1}
{"bond": "C-H", "radicals_formed": "CP(C)(=O)CC[CH]CN + hydrogen atom ([H])", "bond_dissociation_enthalpy_kj_per_mol": 407.5}
{"bond": "N-H", "radicals_formed": "CP(C)(=O)CCCC[NH] + hydrogen atom ([H])", "bond_dissociation_enthalpy_kj_per_mol": 418.4}
{"bond": "C-H", "radicals_formed": "[CH2]P(C)(=O)CCCCN + hydrogen atom ([H])", "bond_dissociation_enthalpy_kj_per_mol": 431.0}

C#Cc1ccc2ccc(S(C)(=O)=O)cc2n1

{"bond": "C-S", "radicals_formed": "C#Cc1ccc2ccc([S](=O)=O)cc2n1 + methyl radical ([CH3])", "bond_dissociation_enthalpy_kj_per_mol": 300.8}
{"bond": "C-S", "radicals_formed": "C#Cc1ccc2cc[c]cc2n1 + C[S](=O)=O", "bond_dissociation_enthalpy_kj_per_mol": 343.7}
{"bond": "C-H", "radicals_formed": "C#Cc1ccc2ccc(S([CH2])(=O)=O)cc2n1 + hydrogen atom ([H])", "bond_dissociation_enthalpy_kj_per_mol": 436.2}
{"bond": "C-H", "radicals_formed": "C#Cc1c[c]c2ccc(S(C)(=O)=O)cc2n1 + hydrogen atom ([H])", "bond_dissociation_enthalpy_kj_per_mol": 472.8}
{"bond": "C-H", "radicals_formed": "C#Cc1ccc2[c]cc(S(C)(=O)=O)cc2n1 + hydrogen atom ([H])", "bond_dissociation_enthalpy_kj_per_mol": 473.9}
{"bond": "C-H", "radicals_formed": "C#Cc1[c]cc2ccc(S(C)(=O)=O)cc2n1 + hydrogen atom ([H])", "bond_dissociation_enthalpy_kj_per_mol": 477.7}
{"bond": "C-H", "radicals_formed": "C#Cc1ccc2c[c]c(S(C)(=O)=O)cc2n1 + hydrogen atom ([H])", "bond_dissociation_enthalpy_kj_per_mol": 480.3}
{"bond": "C-H", "radicals_formed": "C#Cc1ccc2ccc(S(C)(=O)=O)[c]c2n1 + hydrogen atom ([H])", "bond_dissociation_enthalpy_kj_per_mol": 488.0}
{"bond": "C-C", "radicals_formed": "[C]#C + CS(=O)(=O)c1ccc2cc[c]nc2c1", "bond_dissociation_enthalpy_kj_per_mol": 553.4}
{"bond": "C-H", "radicals_formed": "[C]#Cc1ccc2ccc(S(C)(=O)=O)cc2n1 + hydrogen atom ([H])", "bond_dissociation_enthalpy_kj_per_mol": 559.3}

C=CC1CCN(C#N)CC1

{"bond": "C-H", "radicals_formed": "C=C[C]1CCN(C#N)CC1 + hydrogen atom ([H])", "bond_dissociation_enthalpy_kj_per_mol": 352.8}
{"bond": "C-H", "radicals_formed": "C=CC1C[CH]N(C#N)CC1 + hydrogen atom ([H])", "bond_dissociation_enthalpy_kj_per_mol": 396.1}
{"bond": "C-C", "radicals_formed": "vinyl radical ([CH]=C) + N#CN1CC[CH]CC1", "bond_dissociation_enthalpy_kj_per_mol": 418.3}
{"bond": "C-H", "radicals_formed": "C=CC1[CH]CN(C#N)CC1 + hydrogen atom ([H])", "bond_dissociation_enthalpy_kj_per_mol": 422.8}
{"bond": "C-H", "radicals_formed": "C=[C]C1CCN(C#N)CC1 + hydrogen atom ([H])", "bond_dissociation_enthalpy_kj_per_mol": 453.3}
{"bond": "C-H", "radicals_formed": "[CH]=CC1CCN(C#N)CC1 + hydrogen atom ([H])", "bond_dissociation_enthalpy_kj_per_mol": 465.1}
{"bond": "C-N", "radicals_formed": "C=CC1CC[N]CC1 + [C]#N", "bond_dissociation_enthalpy_kj_per_mol": 465.3}

COC(O)(CO)C(C)=O

{"bond": "C-C", "radicals_formed": "CO[C](O)C(C)=O + [CH2]O", "bond_dissociation_enthalpy_kj_per_mol": 290.5}
{"bond": "C-O", "radicals_formed": "methoxy radical (C[O]) + CC(=O)[C](O)CO", "bond_dissociation_enthalpy_kj_per_mol": 316.8}
{"bond": "C-C", "radicals_formed": "CO[C](O)CO + acetyl radical (C[C]=O)", "bond_dissociation_enthalpy_kj_per_mol": 342.2}
{"bond": "C-C", "radicals_formed": "COC(O)([C]=O)CO + methyl radical ([CH3])", "bond_dissociation_enthalpy_kj_per_mol": 370.2}
{"bond": "C-O", "radicals_formed": "CO[C](CO)C(C)=O + hydroxyl radical ([OH])", "bond_dissociation_enthalpy_kj_per_mol": 377.6}
{"bond": "C-H", "radicals_formed": "COC(O)([CH]O)C(C)=O + hydrogen atom ([H])", "bond_dissociation_enthalpy_kj_per_mol": 395.0}
{"bond": "C-H", "radicals_formed": "[CH2]C(=O)C(O)(CO)OC + hydrogen atom ([H])", "bond_dissociation_enthalpy_kj_per_mol": 401.4}
{"bond": "C-O", "radicals_formed": "[CH2]C(O)(OC)C(C)=O + hydroxyl radical ([OH])", "bond_dissociation_enthalpy_kj_per_mol": 402.6}
{"bond": "C-H", "radicals_formed": "[CH2]OC(O)(CO)C(C)=O + hydrogen atom ([H])", "bond_dissociation_enthalpy_kj_per_mol": 403.2}
{"bond": "O-H", "radicals_formed": "COC(O)(C[O])C(C)=O + hydrogen atom ([H])", "bond_dissociation_enthalpy_kj_per_mol": 448.5}

[N-]=[N+]=NC(=O)CC(=O)OCC(=O)O

{"bond": "C-N", "radicals_formed": "[N]=[N+]=[N-] + O=[C]CC(=O)OCC(=O)O", "bond_dissociation_enthalpy_kj_per_mol": 326.9}
{"bond": "C-C", "radicals_formed": "[N-]=[N+]=N[C]=O + [CH2]C(=O)OCC(=O)O", "bond_dissociation_enthalpy_kj_per_mol": 348.9}
{"bond": "C-O", "radicals_formed": "[N-]=[N+]=NC(=O)CC([O])=O + [CH2]C(=O)O", "bond_dissociation_enthalpy_kj_per_mol": 353.8}
{"bond": "C-C", "radicals_formed": "[CH2]C(=O)N=[N+]=[N-] + O=[C]OCC(=O)O", "bond_dissociation_enthalpy_kj_per_mol": 366.7}
{"bond": "C-C", "radicals_formed": "[CH2]OC(=O)CC(=O)N=[N+]=[N-] + O=[C]O", "bond_dissociation_enthalpy_kj_per_mol": 377.8}
{"bond": "C-H", "radicals_formed": "[N-]=[N+]=NC(=O)CC(=O)O[CH]C(=O)O + hydrogen atom ([H])", "bond_dissociation_enthalpy_kj_per_mol": 392.2}
{"bond": "C-H", "radicals_formed": "[N-]=[N+]=NC(=O)[CH]C(=O)OCC(=O)O + hydrogen atom ([H])", "bond_dissociation_enthalpy_kj_per_mol": 402.2}
{"bond": "C-O", "radicals_formed": "[N-]=[N+]=NC(=O)C[C]=O + [O]CC(=O)O", "bond_dissociation_enthalpy_kj_per_mol": 423.4}
{"bond": "C-O", "radicals_formed": "[N-]=[N+]=NC(=O)CC(=O)OC[C]=O + hydroxyl radical ([OH])", "bond_dissociation_enthalpy_kj_per_mol": 457.7}
{"bond": "O-H", "radicals_formed": "[N-]=[N+]=NC(=O)CC(=O)OCC([O])=O + hydrogen atom ([H])", "bond_dissociation_enthalpy_kj_per_mol": 467.2}

COC(=O)c1cc(OC)[nH]n1

{"bond": "C-O", "radicals_formed": "COC(=O)c1cc([O])[nH]n1 + methyl radical ([CH3])", "bond_dissociation_enthalpy_kj_per_mol": 238.5}
{"bond": "C-O", "radicals_formed": "methyl radical ([CH3]) + COc1cc(C([O])=O)n[nH]1", "bond_dissociation_enthalpy_kj_per_mol": 367.3}
{"bond": "N-H", "radicals_formed": "COC(=O)C1=N[N]C(OC)=C1 + hydrogen atom ([H])", "bond_dissociation_enthalpy_kj_per_mol": 404.9}
{"bond": "C-H", "radicals_formed": "[CH2]OC(=O)c1cc(OC)[nH]n1 + hydrogen atom ([H])", "bond_dissociation_enthalpy_kj_per_mol": 414.3}
{"bond": "C-H", "radicals_formed": "[CH2]Oc1cc(C(=O)OC)n[nH]1 + hydrogen atom ([H])", "bond_dissociation_enthalpy_kj_per_mol": 416.0}
{"bond": "C-O", "radicals_formed": "methoxy radical (C[O]) + COc1cc([C]=O)n[nH]1", "bond_dissociation_enthalpy_kj_per_mol": 416.6}
{"bond": "C-O", "radicals_formed": "COC(=O)c1c[c][nH]n1 + methoxy radical (C[O])", "bond_dissociation_enthalpy_kj_per_mol": 452.0}
{"bond": "C-C", "radicals_formed": "CO[C]=O + COc1c[c]n[nH]1", "bond_dissociation_enthalpy_kj_per_mol": 461.8}
{"bond": "C-H", "radicals_formed": "COC(=O)c1[c]c(OC)[nH]n1 + hydrogen atom ([H])", "bond_dissociation_enthalpy_kj_per_mol": 511.9}